Geometry of CC(=O)c1ccc(CCO)c(NC(=O)c2cccnc2N)c1, C16H17N3O3 (calculated, gas phase, Å, at the energy minimum)

39
CC(=O)c1ccc(CCO)c(NC(=O)c2cccnc2N)c1
C -2.9347 -2.2770 -3.0008
H -0.3398 0.8744 3.7880
C -3.5724 0.9944 -1.0753
H -1.1164 -1.3184 -1.4454
H 0.1414 2.6673 0.8506
H 3.8113 -1.2809 3.3781
H -1.3608 3.5692 0.9503
H -1.9985 -2.0015 -3.4858
H 4.7335 -1.1199 -2.1873
H 5.8653 -1.5354 1.9941
C -1.6075 1.5934 0.2192
C -1.6348 -0.4373 -1.1043
C -0.9151 2.5877 1.1147
H -2.0603 2.1054 2.8733
H 1.6700 -0.7868 2.2195
N 4.9321 -1.2113 0.2046
N 3.8671 -0.8228 -1.7785
C -1.0181 2.2801 2.5974
H -4.5762 1.1997 -1.4170
O -0.2348 1.1161 2.8668
C 4.9125 -1.3143 1.5294
H 0.5058 0.4007 1.1972
O -4.7878 -0.8027 -2.8250
C -0.9777 0.4250 -0.2266
H -2.6905 -2.9476 -2.1767
C -2.9124 1.8494 -0.2111
C 1.3055 -0.4637 -0.4832
O 1.1747 -0.7256 -1.6752
C 2.5834 -0.8850 1.6481
H -3.4027 2.7536 0.1272
C 2.5580 -0.7539 0.2638
C 3.7707 -1.1681 2.3059
H -0.6363 3.1257 3.1732
C -2.9263 -0.1545 -1.5343
C -3.6495 -1.0551 -2.4834
N 0.3136 0.1202 0.2482
H -3.5826 -2.7875 -3.7056
H 3.0086 -0.8696 -2.3019
C 3.7815 -0.9433 -0.4322

Rotational constants (GHz): 0.434, 0.167, 0.130